# Binding of pairs of molecules (computed, gas phase, best geometry found, against the relaxed molecules far apart, from a machine-learned potential, ±0.004 eV)

{"pair": "C/C=C/C with c1cnc[nH]1", "energy_gained_on_contact_ev": 0.195, "closest_contact": "C···H 2.40 Å"}